Computed conformers (isolated molecules, atoms numbered as in the SMILES, hydrogens last, ±0.1 kcal/mol)

Nc1ccc(C(=O)CCc2ccccc2)cc1

| conformer | shape | ΔE (kcal/mol) |
| --- | --- | --- |
| 1 | H18-N1-C2-C3 -24°; C4-C5-C6-O7 12°; C5-C6-C8-C9 -106°; C6-C8-C9-C10 67°; C8-C9-C10-C11 86° | 0.00 |
| 2 | H18-N1-C2-C3 -158°; C4-C5-C6-O7 179°; C5-C6-C8-C9 -180°; C6-C8-C9-C10 180°; C8-C9-C10-C11 -89° | 0.00 |
| 3 | H18-N1-C2-C3 -159°; C4-C5-C6-O7 0°; C5-C6-C8-C9 180°; C6-C8-C9-C10 179°; C8-C9-C10-C11 -82° | 0.03 |
| 4 | H18-N1-C2-C3 -25°; C4-C5-C6-O7 -3°; C5-C6-C8-C9 -166°; C6-C8-C9-C10 75°; C8-C9-C10-C11 83° | 0.15 |
| 5 | H18-N1-C2-C3 159°; C4-C5-C6-O7 177°; C5-C6-C8-C9 -165°; C6-C8-C9-C10 75°; C8-C9-C10-C11 -98° | 0.17 |

CN(C)[C@@]1(C)C[C@@]2([N+](=O)[O-])O[C@@H](/C=N/O)[C@H](Oc3ccc[nH]3)[C@@H]12

| conformer | shape | ΔE (kcal/mol) |
| --- | --- | --- |
| 1 | C1-N2-C4-C5 55°; C6-C7-N8-O9 -32°; O11-C12-C13-N14 128°; C13-N14-O15-H37 179°; C12-C16-O17-C18 138°; hydrogen bond N22-H···N14 2.22 Å | 0.00 |
| 2 | C1-N2-C4-C5 -70°; C6-C7-N8-O9 156°; O11-C12-C13-N14 121°; C13-N14-O15-H37 -179°; C12-C16-O17-C18 143° | 2.23 |
| 3 | C1-N2-C4-C5 -72°; C6-C7-N8-O9 -44°; O11-C12-C13-N14 -168°; C13-N14-O15-H37 -177°; C12-C16-O17-C18 75° | 3.03 |
| 4 | C1-N2-C4-C5 58°; C6-C7-N8-O9 -25°; O11-C12-C13-N14 103°; C13-N14-O15-H37 179°; C12-C16-O17-C18 67° | 4.05 |

CN(C)[C@@]1(C)C[C@@]2([N+](=O)[O-])O[C@H](/C=N/O)[C@H](Oc3ccc[nH]3)[C@@H]12

| conformer | shape | ΔE (kcal/mol) |
| --- | --- | --- |
| 1 | C1-N2-C4-C5 54°; C6-C7-N8-O9 -170°; O11-C12-C13-N14 126°; C13-N14-O15-H37 179°; C12-C16-O17-C18 -165° | 0.00 |
| 2 | C1-N2-C4-C5 59°; C6-C7-N8-O9 -36°; O11-C12-C13-N14 120°; C13-N14-O15-H37 179°; C12-C16-O17-C18 77° | 0.80 |
| 3 | C1-N2-C4-C5 -67°; C6-C7-N8-O9 -19°; O11-C12-C13-N14 121°; C13-N14-O15-H37 173°; C12-C16-O17-C18 79° | 0.95 |
| 4 | C1-N2-C4-C5 60°; C6-C7-N8-O9 -83°; O11-C12-C13-N14 -22°; C13-N14-O15-H37 -178°; C12-C16-O17-C18 72° | 1.53 |

CCO[C@@H]1N[C@@H]2O[C@@H]2O1

| conformer | shape | ΔE (kcal/mol) |
| --- | --- | --- |
| 1 | C1-C2-O3-C4 174°; C2-O3-C4-N5 -174° | 0.00 |
| 2 | C1-C2-O3-C4 -88°; C2-O3-C4-N5 -167° | 1.09 |
| 3 | C1-C2-O3-C4 99°; C2-O3-C4-N5 67° | 2.15 |
| 4 | C1-C2-O3-C4 -176°; C2-O3-C4-N5 57° | 2.50 |
| 5 | C1-C2-O3-C4 174°; C2-O3-C4-N5 -176° | 3.87 |

18
CCO[C@@H]1N[C@@H]2O[C@@H]2O1 conformer 1, 0.00 kcal/mol
C -2.798 -0.374 -0.654
C -1.344 -0.375 -1.054
O -0.563 -0.414 0.137
C 0.794 -0.553 -0.111
N 1.485 -0.720 1.156
C 2.098 0.519 1.454
O 1.242 1.704 1.367
C 2.023 1.315 0.255
O 1.363 0.592 -0.728
H -3.429 -0.322 -1.539
H -3.044 -1.279 -0.102
H -3.013 0.485 -0.022
H -1.091 0.521 -1.623
H -1.106 -1.249 -1.670
H 0.958 -1.388 -0.796
H 0.835 -1.036 1.862
H 2.861 0.549 2.214
H 2.729 2.025 -0.144

18
CCO[C@@H]1N[C@@H]2O[C@@H]2O1 conformer 2, 1.09 kcal/mol
C 2.283 -0.264 -0.862
C 1.884 -0.122 0.592
O 0.525 -0.485 0.828
C -0.388 0.544 0.666
N -1.657 0.132 1.239
C -2.505 -0.212 0.162
O -1.946 -1.128 -0.835
C -1.863 0.269 -1.034
O -0.656 0.861 -0.694
H 3.353 -0.082 -0.967
H 1.743 0.440 -1.489
H 2.066 -1.271 -1.210
H 2.472 -0.793 1.215
H 2.052 0.900 0.946
H 0.007 1.456 1.121
H -1.508 -0.614 1.904
H -3.562 -0.312 0.347
H -2.300 0.681 -1.930

18
CCO[C@@H]1N[C@@H]2O[C@@H]2O1 conformer 3, 2.15 kcal/mol
C -1.613 -1.543 -0.877
C -0.122 -1.419 -0.660
O 0.418 -0.336 -1.433
C 0.637 0.866 -0.801
N 1.690 0.840 0.217
C 1.134 1.189 1.461
O 0.014 0.365 1.941
C -0.237 1.552 1.205
O -0.519 1.386 -0.138
H -1.993 -2.413 -0.342
H -1.833 -1.663 -1.936
H -2.126 -0.656 -0.513
H 0.394 -2.310 -1.016
H 0.104 -1.280 0.395
H 0.889 1.550 -1.608
H 2.229 -0.012 0.190
H 1.776 1.575 2.236
H -0.840 2.309 1.681

18
CCO[C@@H]1N[C@@H]2O[C@@H]2O1 conformer 4, 2.50 kcal/mol
C 2.733 0.828 -0.037
C 1.250 0.581 -0.151
O 0.893 -0.323 0.899
C -0.412 -0.743 0.919
N -0.861 -1.387 -0.316
C -1.996 -0.674 -0.790
O -1.683 0.673 -1.178
C -2.228 0.424 0.121
O -1.312 0.357 1.146
H 3.287 -0.103 -0.148
H 3.052 1.516 -0.818
H 2.979 1.263 0.930
H 0.989 0.139 -1.111
H 0.683 1.504 -0.037
H -0.472 -1.415 1.774
H -1.046 -2.369 -0.190
H -2.715 -1.206 -1.394
H -3.141 0.936 0.379

O=C(/C=C/c1ccco1)OCC(F)F

| conformer | shape | ΔE (kcal/mol) |
| --- | --- | --- |
| 1 | O1-C2-C3-C4 0°; C3-C4-C5-C6 -179°; O1-C2-O10-C11 2°; C2-O10-C11-C12 -79°; O10-C11-C12-F13 -62° | 0.00 |
| 2 | O1-C2-C3-C4 0°; C3-C4-C5-C6 -180°; O1-C2-O10-C11 0°; C2-O10-C11-C12 179°; O10-C11-C12-F13 174° | 0.50 |
| 3 | O1-C2-C3-C4 -179°; C3-C4-C5-C6 179°; O1-C2-O10-C11 -2°; C2-O10-C11-C12 80°; O10-C11-C12-F13 179° | 0.62 |
| 4 | O1-C2-C3-C4 -178°; C3-C4-C5-C6 180°; O1-C2-O10-C11 1°; C2-O10-C11-C12 -177°; O10-C11-C12-F13 -67° | 1.17 |
| 5 | O1-C2-C3-C4 0°; C3-C4-C5-C6 1°; O1-C2-O10-C11 2°; C2-O10-C11-C12 -79°; O10-C11-C12-F13 -61° | 1.48 |

O=C(/C=C\c1ccco1)OCC(F)F

| conformer | shape | ΔE (kcal/mol) |
| --- | --- | --- |
| 1 | O1-C2-C3-C4 -1°; C3-C4-C5-C6 1°; O1-C2-O10-C11 -1°; C2-O10-C11-C12 80°; O10-C11-C12-F13 179° | 0.00 |
| 2 | O1-C2-C3-C4 4°; C3-C4-C5-C6 -3°; O1-C2-O10-C11 0°; C2-O10-C11-C12 -177°; O10-C11-C12-F13 -68° | 0.44 |
| 3 | O1-C2-C3-C4 -128°; C3-C4-C5-C6 -169°; O1-C2-O10-C11 2°; C2-O10-C11-C12 79°; O10-C11-C12-F13 68° | 2.72 |
| 4 | O1-C2-C3-C4 135°; C3-C4-C5-C6 170°; O1-C2-O10-C11 -7°; C2-O10-C11-C12 -173°; O10-C11-C12-F13 -173° | 3.58 |
| 5 | O1-C2-C3-C4 -127°; C3-C4-C5-C6 -169°; O1-C2-O10-C11 8°; C2-O10-C11-C12 -82°; O10-C11-C12-F13 -179° | 3.79 |